## Geometry, calculated (isolated molecules, Å, at the energy minimum)

26
C9H13NO2Si
C 0.8932 0.4849 -1.8999
H -0.5234 -2.9578 3.3896
H -2.9436 -0.9227 0.3076
H -1.7591 0.0423 -1.6266
H 3.2091 -1.3092 -2.4551
H -0.0558 4.4203 -1.9072
C 0.3366 1.7601 -2.4618
C 0.2012 -0.1454 -0.7515
H -0.7214 1.6403 -2.7045
C -1.2214 -2.1517 3.6213
C 0.8924 -0.5647 0.3819
H 1.9673 -0.4759 0.4117
N 1.9705 0.0693 -2.4600
H -1.9811 -2.5146 4.3049
Si 0.5053 3.2099 -1.2739
O 2.4603 -1.1186 -1.8867
H 1.9310 3.4360 -0.9685
H -0.6803 -1.3248 4.0841
O -1.9122 -1.7256 2.4623
C 0.2230 -1.0922 1.4826
H 0.8642 1.9971 -3.3861
C -1.1629 -1.2207 1.4497
H 0.7915 -1.3972 2.3471
H -0.2223 2.9445 -0.0183
C -1.1932 -0.2716 -0.7603
C -1.8691 -0.8119 0.3176

Structure: COc1ccc(/C(C[SiH3])=N\O)cc1

35
C12H20OS2
H 0.1054 -4.0456 -0.6771
H -2.5105 -0.7918 -0.1992
S 1.6735 -1.8626 -3.1340
H -2.2030 2.9139 1.2901
H -0.6672 2.3246 -0.2827
H -2.7696 2.5045 2.8938
H -0.4270 -0.6717 1.4545
O -0.4164 -1.5990 -0.3756
H -0.4504 1.0089 2.8025
C 0.9131 -2.0558 -0.5285
H 2.7100 -1.0123 -1.1513
H 1.6899 1.0311 -1.8232
S -2.9020 0.6312 1.5658
H 1.3565 2.4522 1.9991
H -0.5685 2.5909 3.5228
H 1.4724 0.3788 0.6399
H 0.2209 3.7062 1.5549
C 0.8572 -3.4286 -1.1681
C 1.0074 0.2743 -1.4365
C -1.9502 0.0805 0.1366
H 1.0371 2.6330 -0.4094
H 1.4026 -2.0938 0.4519
H -1.9965 0.8159 -0.6656
C 1.6711 -1.0989 -1.4729
H 0.1257 0.2720 -2.0796
C 0.3533 2.6220 1.5997
C 0.6056 0.5960 0.0041
H 1.8320 -3.9067 -1.0668
H -0.4826 -2.9053 -2.7869
C -0.6693 2.0530 2.5786
C -2.1169 2.1729 2.0864
C -0.5216 -0.3967 0.3991
C 0.5536 -3.2031 -2.6408
H 0.7696 -4.0733 -3.2555
C 0.2946 2.0835 0.1738

Structure: C1CC[C@@H]2C[C@@H]3SCC[C@@H]3O[C@@H]2CSC1

35
C12H20OS2
C 1.3002 -0.8898 2.7057
H -1.2507 -0.4340 -3.7109
S 1.7171 0.6392 -3.6392
C -1.0035 0.6170 -3.5571
H 0.4924 -1.1971 0.2465
H 0.1113 2.1265 -4.6537
H -2.7975 0.4769 0.6859
C 1.2796 0.2414 1.6730
H 0.2069 -2.4980 3.5856
H 0.0991 0.5476 -5.4465
C -1.1218 -0.8602 3.6378
S -1.7490 0.6184 2.7917
C -1.8696 0.0623 1.0763
C 0.6277 -0.1126 0.3236
H 0.7944 1.1218 2.0906
C -0.4480 0.7873 -2.1625
C 0.8769 0.0522 -2.1452
H 1.7849 1.3835 -0.7371
H -0.6367 1.6198 0.2717
H -0.7838 -0.4870 4.6059
C -0.0072 -1.6337 2.9511
C 1.5598 0.3159 -0.8230
C 0.1330 1.0524 -4.4852
H -1.9635 -1.5281 3.8212
H 1.6672 -0.4900 3.6546
H 0.6692 -1.0163 -2.2425
H -0.3790 -2.0497 2.0131
C -0.7574 0.5332 0.1467
H 2.3190 0.5233 1.4885
H 2.0369 -1.6298 2.3814
H -0.2486 1.8540 -1.9770
H -1.9002 1.2115 -3.7225
H -1.9678 -1.0221 1.0442
O -1.2963 0.2876 -1.1576
H 2.5047 -0.2233 -0.7350

Structure: C1CC[C@@H]2C[C@@H]3SCC[C@H]3O[C@H]2CSC1

35
C12H20OS2
H 3.1670 -0.5349 4.2116
C 1.1751 -0.7775 3.3400
H 2.0516 0.7886 4.5668
C 0.2215 -0.1483 -2.9233
H 0.4823 -0.9805 4.1549
H 0.9585 0.6094 -3.2019
H -0.1693 -1.4085 -1.2269
H -0.5708 1.4008 -1.0740
H -2.0973 -1.5095 -2.6932
H 0.8303 2.2447 0.6679
C -2.2518 -0.6249 0.0220
H -1.4626 1.0747 1.0534
C -2.3506 -0.4570 -2.8329
C -1.1599 0.3568 -3.3464
S -3.1723 0.1423 -1.3264
C 1.1412 1.3076 0.1991
H -2.9689 -0.7566 0.8310
C 2.3593 0.0704 3.8102
C 1.6622 0.3720 1.2711
H 0.1356 0.9643 2.6426
H -1.9330 -1.6208 -0.2817
H 2.0029 -0.5603 0.8162
O -0.4870 -0.6657 1.5552
C -0.0565 0.6329 -0.4941
H -1.1900 0.3546 -4.4382
H 0.4654 -1.0390 -3.5075
H -3.1555 -0.4232 -3.5669
C -1.0741 0.1740 0.5571
S 2.9713 1.0105 2.3483
H -1.2994 1.3960 -3.0463
H 1.4289 -0.7448 -1.2668
C 0.3818 -0.4932 -1.4437
H 1.9093 1.5477 -0.5383
C 0.5386 0.0265 2.2304
H 1.5163 -1.7290 2.9305

Structure: C1CC[C@@H]2C[C@H]3SCC[C@@H]3O[C@@H]2CSC1

35
C12H20OS2
H 1.3144 2.5193 -0.5771
H -2.3191 -1.2667 0.4815
H 0.3881 -2.0831 1.0098
H -0.4505 2.4081 -0.5422
H 1.7964 2.5140 3.3947
H 0.4358 0.0514 -4.1028
H 1.3403 -1.5999 3.2909
C -0.3531 -0.1263 -2.0852
H -0.6224 -2.0403 -1.2089
C -1.4616 -1.0149 -4.0351
C -1.7120 -0.5605 -0.0878
C 0.0495 -1.2495 1.6311
H -2.3477 0.2986 -0.3162
H -0.8902 0.6294 1.4622
C -0.5109 -0.1225 0.7691
C 1.5164 1.8074 2.6135
C 0.4670 2.0905 -0.0443
S -2.5098 -1.5384 -2.6156
C -0.0838 -0.6671 -3.4707
H 0.5359 -1.5600 -3.3800
H 1.5818 0.4420 4.2245
O 0.8313 0.0703 -1.3505
C -1.2290 -1.1508 -1.3930
C 0.6090 0.5730 -0.0286
H -1.9268 -0.1477 -4.4981
H -1.4188 -1.8188 -4.7643
H -0.9200 0.8127 -2.1669
H 2.1392 -0.7749 1.9920
H 2.4221 1.6209 2.0337
H -0.7665 -1.6325 2.2497
C 1.0136 0.5184 3.2948
H 1.5562 0.3605 0.4597
H -0.0299 0.6521 3.5891
S 0.3557 2.7985 1.6232
C 1.1994 -0.8132 2.5481

Structure: C1CC[C@@H]2C[C@H]3SCC[C@@H]3O[C@H]2CSC1

34
C10H10ClF3N6O2S2
H -1.2291 0.8296 2.0051
N -4.5203 2.3019 0.4928
N -3.3195 2.2027 -0.1301
H 1.4782 1.4784 1.2049
C 2.8548 -0.0883 -1.9692
H -0.6437 2.0051 0.8420
S 1.4124 0.8350 -1.4139
Cl 0.4004 -1.3404 3.0448
N 1.8929 -3.5062 0.3722
C -3.0022 0.9518 -0.3536
C 1.6600 -2.3760 0.4982
O -2.3767 0.2137 -3.2223
H -1.2818 1.4678 -1.4192
S -4.1995 -0.1105 0.2175
C -1.7002 0.5581 -0.9886
C 0.5776 -0.5011 -0.5110
H 3.4579 0.5999 -2.5549
H 0.4101 -1.3217 -1.2053
H 2.5545 -0.9272 -2.5926
F 2.8300 0.2395 3.6306
O -1.8762 -1.6161 -2.0221
C -1.9749 -0.4214 -2.1157
N 1.4013 -1.0611 0.5743
N 0.8410 0.9196 1.7608
C -0.7568 -0.0295 0.0680
H 3.4302 -0.4367 -1.1154
C 2.8078 -0.2902 2.4215
H -2.5718 -0.4623 -3.8851
H -1.2243 -0.9280 0.4778
C 1.3693 -0.3898 1.8667
F 3.5278 0.4950 1.6099
N -5.1125 1.2006 0.7449
F 3.3922 -1.4788 2.4630
C -0.5088 0.9868 1.2040

Structure: CS[C@@H]1[C@H]([C@@H](C(=O)O)c2nnns2)CN[C@](Cl)(C(F)(F)F)N1C#N